Effects of one substituent, calculated (gas phase, 298.15 K, from a machine-learned potential, ±0.03 eV)

Bond dissociation enthalpy

substituent: molecule; product; bond dissociation enthalpy (eV)
- H: O=CCCC(=O)Cl; [CH2]CC=O + O=[C]Cl; 3.785
- hydroxy: O=C(O)CCC(=O)Cl; [CH2]CC(=O)O + O=[C]Cl; 3.791
- methyl: CC(=O)CCC(=O)Cl; [CH2]CC(C)=O + O=[C]Cl; 3.823
- isopropenyl: C=C(C)C(=O)CCC(=O)Cl; [CH2]CC(=O)C(=C)C + O=[C]Cl; 3.823
- aminomethyl: NCC(=O)CCC(=O)Cl; [CH2]CC(=O)CN + O=[C]Cl; 3.825

Deprotonation enthalpy

substituent: molecule; product; deprotonation enthalpy (eV)
- formyl: COCNC(=O)c1cccc(C=O)c1; COC[N-]C(=O)c1cccc(C=O)c1; 14.869
- trifluoromethyl: COCNC(=O)c1cccc(C(F)(F)F)c1; COC[N-]C(=O)c1cccc(C(F)(F)F)c1; 14.896
- hydroxymethyl: COCNC(=O)c1cccc(CO)c1; COC[N-]C(=O)c1cccc(CO)c1; 15.042
- aminomethyl: COCNC(=O)c1cccc(CN)c1; COC[N-]C(=O)c1cccc(CN)c1; 15.092
- tert-butyl: COCNC(=O)c1cccc(C(C)(C)C)c1; COC[N-]C(=O)c1cccc(C(C)(C)C)c1; 15.184

- formyl: COC(=O)C(O)C(=O)OCC=O; COC(=O)C(O)C(=O)O[CH-]C=O; 15.124
- acetyl: COC(=O)C(O)C(=O)OCC(C)=O; COC(=O)C(O)C(=O)O[CH-]C(C)=O; 15.285
- cyano: COC(=O)C(O)C(=O)OCC#N; COC(=O)C(O)C(=O)O[CH-]C#N; 15.434
- methoxycarbonyl: COC(=O)COC(=O)C(O)C(=O)OC; COC(=O)[CH-]OC(=O)C(O)C(=O)OC; 15.527
- carbamoyl: COC(=O)C(O)C(=O)OCC(N)=O; COC(=O)C(O)C(=O)O[CH-]C(N)=O; 15.770